# Bond lengths and angles (calculated, isolated molecules, atoms numbered as in the SMILES, hydrogens last)

## CCCc1cc(SCC)c(N)o1

| bond | length (Å) |
| --- | --- |
| C1-C2 | 1.521 |
| C2-C3 | 1.531 |
| C3-C4 | 1.483 |
| C4:C5 | 1.350 |
| C5:C6 | 1.445 |
| C6-S7 | 1.740 |
| S7-C8 | 1.818 |
| C8-C9 | 1.516 |
| C6:C10 | 1.363 |
| C10-N11 | 1.378 |
| C10:O12 | 1.349 |
| O12:C4 | 1.387 |

| angle | value (degrees) |
| --- | --- |
| C1-C2-C3 | 112.7 |
| C2-C3-C4 | 113.2 |
| C3-C4-C5 | 134.7 |
| C3-C4-O12 | 115.8 |
| C5-C4-O12 | 109.4 |
| C4-C5-C6 | 107.1 |
| C5-C6-S7 | 129.6 |
| C5-C6-C10 | 105.2 |
| S7-C6-C10 | 125.2 |
| C6-S7-C8 | 101.3 |
| S7-C8-C9 | 113.6 |
| C6-C10-N11 | 132.3 |
| C6-C10-O12 | 111.2 |
| N11-C10-O12 | 116.4 |

## Cc1ccc(OC[C@H]2CCCO2)nc1C(=O)O[C@@H]1CCCCCN1

| bond | length (Å) |
| --- | --- |
| C1-C2 | 1.502 |
| C2:C3 | 1.405 |
| C3:C4 | 1.375 |
| C4:C5 | 1.402 |
| C5-O6 | 1.346 |
| O6-C7 | 1.426 |
| C7-C8 | 1.501 |
| C8-C9 | 1.535 |
| C9-C10 | 1.542 |
| C10-C11 | 1.531 |
| C11-O12 | 1.418 |
| C5:N13 | 1.313 |
| N13:C14 | 1.347 |
| C14-C15 | 1.499 |
| C15=O16 | 1.211 |
| C15-O17 | 1.330 |
| O17-C18 | 1.472 |
| C18-C19 | 1.522 |
| C19-C20 | 1.530 |
| C20-C21 | 1.529 |
| C21-C22 | 1.533 |
| C22-C23 | 1.525 |
| C23-N24 | 1.465 |
| C14:C2 | 1.391 |
| N24-C18 | 1.419 |
| O12-C8 | 1.419 |

| angle | value (degrees) |
| --- | --- |
| C1-C2-C3 | 119.8 |
| C1-C2-C14 | 124.5 |
| C3-C2-C14 | 115.8 |
| C2-C3-C4 | 121.2 |
| C3-C4-C5 | 117.4 |
| C4-C5-O6 | 117.1 |
| C4-C5-N13 | 123.3 |
| O6-C5-N13 | 119.6 |
| C5-O6-C7 | 115.9 |
| O6-C7-C8 | 108.1 |
| C7-C8-C9 | 112.7 |
| C7-C8-O12 | 109.7 |
| C9-C8-O12 | 105.2 |
| C8-C9-C10 | 103.7 |